**Calculated conformers (isolated molecules, atoms numbered as in the SMILES, hydrogens last, from a machine-learned potential, ±0.004 eV)**

Cc1cccc(CCC[C@H]2CCc3occc32)c1Br

conformer,shape,relative energy (eV)
1,C5-C6-C7-C8 101°; C6-C7-C8-C9 -61°; C7-C8-C9-C10 -179°; C8-C9-C10-C11 -178°,0.000
2,C5-C6-C7-C8 -95°; C6-C7-C8-C9 180°; C7-C8-C9-C10 -180°; C8-C9-C10-C11 64°,0.008
3,C5-C6-C7-C8 101°; C6-C7-C8-C9 -68°; C7-C8-C9-C10 168°; C8-C9-C10-C11 -62°,0.009
4,C5-C6-C7-C8 99°; C6-C7-C8-C9 -63°; C7-C8-C9-C10 -179°; C8-C9-C10-C11 65°,0.012
5,C5-C6-C7-C8 -99°; C6-C7-C8-C9 61°; C7-C8-C9-C10 178°; C8-C9-C10-C11 175°,0.012

O=S(=O)(Nc1nc[nH]n1)c1ccoc1

conformer,shape,relative energy (eV)
1,O1-S2-N4-C5 -35°; S2-N4-C5-N6 153°; O1-S2-C10-C11 -167°,0.000
2,O1-S2-N4-C5 -23°; S2-N4-C5-N6 -47°; O1-S2-C10-C11 43°,0.004
3,O1-S2-N4-C5 -30°; S2-N4-C5-N6 -48°; O1-S2-C10-C11 -28°,0.092

C[C@]1(C(F)(F)F)CC[C@]1(C[C@H]1CCCC[C@H]1C(=O)O)C(=O)O

conformer,shape,relative energy (eV)
1,C1-C2-C3-F4 -172°; C8-C9-C10-C11 -85°; C9-C10-C11-C12 62°; C15-C16-C17-O18 6°; C16-C17-O19-H42 -179°; C10 on C11 axial; C17 on C16 equatorial,0.000
2,C1-C2-C3-F4 -177°; C8-C9-C10-C11 178°; C9-C10-C11-C12 92°; C15-C16-C17-O18 124°; C16-C17-O19-H42 -179°; C10 on C11 equatorial; C17 on C16 axial,0.057
3,C1-C2-C3-F4 -53°; C8-C9-C10-C11 -85°; C9-C10-C11-C12 64°; C15-C16-C17-O18 6°; C16-C17-O19-H42 -178°; C10 on C11 axial; C17 on C16 equatorial,0.062
4,C1-C2-C3-F4 -53°; C8-C9-C10-C11 -85°; C9-C10-C11-C12 61°; C15-C16-C17-O18 -91°; C16-C17-O19-H42 -178°; C10 on C11 equatorial; C17 on C16 axial,0.121
5,C1-C2-C3-F4 -166°; C8-C9-C10-C11 -54°; C9-C10-C11-C12 165°; C15-C16-C17-O18 -166°; C16-C17-O19-H42 -179°; C10 on C11 equatorial; C17 on C16 axial,0.178

C[C@]1(C(F)(F)F)CC[C@]1(C[C@@H]1CCCC[C@H]1C(=O)O)C(=O)O

conformer,shape,relative energy (eV)
1,C1-C2-C3-F4 -176°; C8-C9-C10-C11 -53°; C9-C10-C11-C12 -67°; C15-C16-C17-O18 -103°; C16-C17-O19-H42 -179°; C10 on C11 equatorial; C17 on C16 equatorial,0.000
2,C1-C2-C3-F4 -179°; C8-C9-C10-C11 -83°; C9-C10-C11-C12 -165°; C15-C16-C17-O18 -95°; C16-C17-O19-H42 -177°; C10 on C11 equatorial; C17 on C16 equatorial,0.094
3,C1-C2-C3-F4 -176°; C8-C9-C10-C11 -163°; C9-C10-C11-C12 -69°; C15-C16-C17-O18 -109°; C16-C17-O19-H42 -179°; C10 on C11 equatorial; C17 on C16 equatorial,0.206
4,C1-C2-C3-F4 68°; C8-C9-C10-C11 -71°; C9-C10-C11-C12 -85°; C15-C16-C17-O18 84°; C16-C17-O19-H42 177°,0.215
5,C1-C2-C3-F4 58°; C8-C9-C10-C11 165°; C9-C10-C11-C12 -128°; C15-C16-C17-O18 -146°; C16-C17-O19-H42 170°; C10 on C11 equatorial; C17 on C16 equatorial,0.228

C[C@]1(C(F)(F)F)CC[C@@]1(C[C@H]1CCCC[C@@H]1C(=O)O)C(=O)O

conformer,shape,relative energy (eV)
1,C1-C2-C3-F4 62°; C8-C9-C10-C11 54°; C9-C10-C11-C12 82°; C15-C16-C17-O18 -97°; C16-C17-O19-H42 -176°; C10 on C11 equatorial; C17 on C16 equatorial,0.000
2,C1-C2-C3-F4 52°; C8-C9-C10-C11 69°; C9-C10-C11-C12 89°; C15-C16-C17-O18 -90°; C16-C17-O19-H42 -176°; C10 on C11 equatorial; C17 on C16 equatorial,0.025
3,C1-C2-C3-F4 -67°; C8-C9-C10-C11 80°; C9-C10-C11-C12 -54°; C15-C16-C17-O18 -94°; C16-C17-O19-H42 -176°; C10 on C11 equatorial; C17 on C16 equatorial,0.102
4,C1-C2-C3-F4 -57°; C8-C9-C10-C11 82°; C9-C10-C11-C12 160°; C15-C16-C17-O18 -82°; C16-C17-O19-H42 -175°; C10 on C11 equatorial; C17 on C16 equatorial,0.125
5,C1-C2-C3-F4 -70°; C8-C9-C10-C11 71°; C9-C10-C11-C12 90°; C15-C16-C17-O18 -99°; C16-C17-O19-H42 -177°,0.276

N#CCCOCOCS

conformer,shape,relative energy (eV)
1,C2-C3-C4-O5 65°; C3-C4-O5-C6 -172°; C4-O5-C6-O7 -68°; O5-C6-O7-C8 -68°; C6-O7-C8-S9 -72°,0.000
2,C2-C3-C4-O5 56°; C3-C4-O5-C6 69°; C4-O5-C6-O7 -82°; O5-C6-O7-C8 -66°; C6-O7-C8-S9 -67°,0.010
3,C2-C3-C4-O5 63°; C3-C4-O5-C6 -179°; C4-O5-C6-O7 -66°; O5-C6-O7-C8 -71°; C6-O7-C8-S9 87°,0.018
4,C2-C3-C4-O5 -179°; C3-C4-O5-C6 -90°; C4-O5-C6-O7 -70°; O5-C6-O7-C8 -66°; C6-O7-C8-S9 -71°,0.029
5,C2-C3-C4-O5 178°; C3-C4-O5-C6 -179°; C4-O5-C6-O7 -66°; O5-C6-O7-C8 -69°; C6-O7-C8-S9 174°,0.082